# Calculated enthalpies of homolysis (gas phase, 298.15 K, some bonds left out, ±0.02 eV)

## NC(Cl)n1cnc(NC(=O)N(C(F)F)C2CCS2)c1O

bond: radicals formed; enthalpy of homolysis (eV)
C-O: NC(Cl)n1[c]c(NC(=O)N(C(F)F)C2CCS2)nc1 + [OH]; 5.338
C-F: NC(Cl)n1cnc(NC(=O)N([CH]F)C2CCS2)c1O + [F]; 5.237
C-N: NC(Cl)n1cn[c]c1O + [NH]C(=O)N(C(F)F)C1CCS1; 5.194
C-H: NC(Cl)n1[c]nc(NC(=O)N(C(F)F)C2CCS2)c1O + [H]; 5.091
N-H: [NH]C(Cl)n1cnc(NC(=O)N(C(F)F)C2CCS2)c1O + [H]; 4.622
C-H: NC(Cl)n1cnc(NC(=O)N([C](F)F)C2CCS2)c1O + [H]; 4.612
C-H: NC(Cl)n1cnc(NC(=O)N(C(F)F)C2[CH]CS2)c1O + [H]; 4.302
C-H: NC(Cl)n1cnc(NC(=O)N(C(F)F)C2C[CH]S2)c1O + [H]; 4.116
C-N: NC(Cl)n1cnc(N[C]=O)c1O + FC(F)[N]C1CCS1; 4.114
C-H: N[C](Cl)n1cnc(NC(=O)N(C(F)F)C2CCS2)c1O + [H]; 4.062
C-H: NC(Cl)n1cnc(NC(=O)N([C]2CCS2)C(F)F)c1O + [H]; 3.997
C-N: [NH2] + O=C(Nc1ncn([CH]Cl)c1O)N(C(F)F)C1CCS1; 3.737
C-N: [NH]c1ncn(C(N)Cl)c1O + O=[C]N(C(F)F)C1CCS1; 3.631
C-Cl: N[CH]n1cnc(NC(=O)N(C(F)F)C2CCS2)c1O + [Cl]; 3.347
O-H: NC(Cl)n1cnc(NC(=O)N(C(F)F)C2CCS2)c1[O] + [H]; 3.254
C-N: N[CH]Cl + O=C(NC1=C(O)[N]C=N1)N(C(F)F)C1CCS1; 2.665

## CC(C)c1cccc(C(=O)OC[N+](=O)[O-])c1

C-H: CC(C)c1cc[c]c(C(=O)OC[N+](=O)[O-])c1 + [H]; 4.946
C-H: CC(C)c1[c]c(C(=O)OC[N+](=O)[O-])ccc1 + [H]; 4.905
C-H: CC(C)c1c[c]cc(C(=O)OC[N+](=O)[O-])c1 + [H]; 4.902
C-H: CC(C)c1[c]ccc(C(=O)OC[N+](=O)[O-])c1 + [H]; 4.889
C-C: CC(C)c1c[c]ccc1 + O=[C]OC[N+](=O)[O-]; 4.834
C-C: C[CH]C + O=C(OC[N+](=O)[O-])c1c[c]ccc1; 4.412
C-H: [CH2]C(C)c1cccc(C(=O)OC[N+](=O)[O-])c1 + [H]; 4.411
C-H: CC(C)c1cccc(C(=O)O[CH][N+](=O)[O-])c1 + [H]; 4.324
C-O: CC(C)c1cccc([C]=O)c1 + [O]C[N+](=O)[O-]; 4.308
C-O: CC(C)c1cccc(C([O])=O)c1 + [CH2][N+](=O)[O-]; 3.784
C-H: C[C](C)c1cccc(C(=O)OC[N+](=O)[O-])c1 + [H]; 3.776
C-C: [CH3] + C[CH]c1cccc(C(=O)OC[N+](=O)[O-])c1; 3.338
C-N: [CH2]OC(=O)c1cccc(C(C)C)c1 + O=[N+][O-]; 2.539

## CCCC=CCP(=O)(OC)OC

O-P: CCCC=CC[P](=O)OC + C[O]; 4.760
C-H: CCC[C]=CCP(=O)(OC)OC + [H]; 4.691
C-H: CCCC=[C]CP(=O)(OC)OC + [H]; 4.690
C-C: [CH]=CCCC + [CH2]P(=O)(OC)OC; 4.421
C-H: [CH2]CCC=CCP(=O)(OC)OC + [H]; 4.399
C-C: [CH2]CC + [CH]=CCP(=O)(OC)OC; 4.391
C-H: [CH2]OP(=O)(CC=CCCC)OC + [H]; 4.325
C-H: C[CH]CC=CCP(=O)(OC)OC + [H]; 4.279
C-O: CCCC=CCP([O])(=O)OC + [CH3]; 3.915
C-C: [CH3] + [CH2]CC=CCP(=O)(OC)OC; 3.910
C-H: CCCC=C[CH]P(=O)(OC)OC + [H]; 3.739
C-H: CC[CH]C=CCP(=O)(OC)OC + [H]; 3.669
C-P: [CH2]C=CCCC + CO[P](=O)OC; 3.369
C-C: [CH2]C + [CH2]C=CCP(=O)(OC)OC; 3.199

## C=C(CCO)COC=CP(C)C

C-H: [CH]=C(CCO)COC=CP(C)C + [H]; 4.882
C-H: C=C(CCO)CO[C]=CP(C)C + [H]; 4.674
O-H: C=C(CC[O])COC=CP(C)C + [H]; 4.613
C-C: C=[C]COC=CP(C)C + [CH2]CO; 4.430
C-H: C=C(CCO)COC=[C]P(C)C + [H]; 4.423
C-O: C=C(C[O])CCO + [CH]=CP(C)C; 4.407
C-C: C=[C]CCO + [CH2]OC=CP(C)C; 4.226
C-H: [CH2]P(C)C=COCC(=C)CCO + [H]; 4.222
C-O: [CH2]CC(=C)COC=CP(C)C + [OH]; 4.201
C-H: C=C(C[CH]O)COC=CP(C)C + [H]; 4.152
C-H: C=C([CH]CO)COC=CP(C)C + [H]; 3.888
C-P: [CH]=COCC(=C)CCO + C[P]C; 3.851
C-H: C=C([CH]OC=CP(C)C)CCO + [H]; 3.660
C-C: [CH2]C(=C)COC=CP(C)C + [CH2]O; 3.267
C-P: C=C(CCO)COC=C[P]C + [CH3]; 3.069
C-O: [CH2]C(=C)CCO + CP(C)C=C[O]; 2.054

## C[Si](C)(C)N(CC#N)C(=O)O

N-Si: C[Si](C)C + N#CC[N]C(=O)O; 5.037
C-C: [CH2]N(C(=O)O)[Si](C)(C)C + [C]#N; 4.841
O-H: C[Si](C)(C)N(CC#N)C([O])=O + [H]; 4.749
C-O: C[Si](C)(C)N([C]=O)CC#N + [OH]; 4.732
C-N: C[Si](C)(C)[N]CC#N + O=[C]O; 4.574
C-H: [CH2][Si](C)(C)N(CC#N)C(=O)O + [H]; 4.398
C-Si: [CH3] + C[Si](C)N(CC#N)C(=O)O; 4.084
C-H: C[Si](C)(C)N([CH]C#N)C(=O)O + [H]; 3.825
C-N: C[Si](C)(C)[N]C(=O)O + [CH2]C#N; 3.636

## C=NCBr

C-H: [CH]=NCBr + [H]; 4.262
C-H: C=N[CH]Br + [H]; 3.715
C-N: C=[N] + [CH2]Br; 3.093
C-Br: [CH2]N=C + [Br]; 2.458

## CC(=O)c1ccccc1-c1ccccc1

C-C: CC(=O)c1[c]cccc1 + [c]1ccccc1; 4.929
C-H: CC(=O)c1[c]cccc1-c1ccccc1 + [H]; 4.926
C-H: CC(=O)c1ccccc1-c1[c]cccc1 + [H]; 4.910
C-H: CC(=O)c1c[c]ccc1-c1ccccc1 + [H]; 4.901
C-H: CC(=O)c1ccccc1-c1cc[c]cc1 + [H]; 4.900
C-H: CC(=O)c1ccc[c]c1-c1ccccc1 + [H]; 4.897
C-H: CC(=O)c1cc[c]cc1-c1ccccc1 + [H]; 4.891
C-H: CC(=O)c1ccccc1-c1c[c]ccc1 + [H]; 4.887
C-H: [CH2]C(=O)c1ccccc1-c1ccccc1 + [H]; 4.115
C-C: C[C]=O + [c]1ccccc1-c1ccccc1; 4.088
C-C: [CH3] + O=[C]c1ccccc1-c1ccccc1; 3.593

## CC1CCC(c2ccccc2)CC1C1CC1

C-H: CC1CCC(c2cc[c]cc2)CC1C1CC1 + [H]; 4.892
C-H: CC1CCC(c2c[c]ccc2)CC1C1CC1 + [H]; 4.870
C-H: CC1CCC(c2[c]cccc2)CC1C1CC1 + [H]; 4.848
C-H: CC1CCC(c2ccccc2)CC1C1[CH]C1 + [H]; 4.705
C-H: CC1CCC(c2ccccc2)CC1[C]1CC1 + [H]; 4.602
C-C: CC1CC[CH]CC1C1CC1 + [c]1ccccc1; 4.424
C-H: [CH2]C1CCC(c2ccccc2)CC1C1CC1 + [H]; 4.414
C-H: CC1CCC(c2ccccc2)[CH]C1C1CC1 + [H]; 4.295
C-H: CC1[CH]CC(c2ccccc2)CC1C1CC1 + [H]; 4.294
C-H: CC1C[CH]C(c2ccccc2)CC1C1CC1 + [H]; 4.289
C-C: CC1[CH]CC(c2ccccc2)CC1 + [CH]1CC1; 4.240
C-H: C[C]1CCC(c2ccccc2)CC1C1CC1 + [H]; 4.227
C-H: CC1CCC(c2ccccc2)C[C]1C1CC1 + [H]; 4.205
C-H: CC1CC[C](c2ccccc2)CC1C1CC1 + [H]; 3.894
C-C: [CH3] + [CH]1CCC(c2ccccc2)CC1C1CC1; 3.852